Enthalpies of isomers, computed (gas phase, 298.15 K)

C15H21N (±0.011 eV)

{"isomer": "CN(C)[C@@H]1C=CCC[C@@H]1Cc1ccccc1", "enthalpy_above_the_lowest_of_these_ev": 0.097}
{"isomer": "CN(C)[C@@H]1C=CCC[C@H]1Cc1ccccc1", "enthalpy_above_the_lowest_of_these_ev": 0.000}

C6H12FNO (±0.018 eV)

{"isomer": "CC(C)C[C@@H](CF)N=O", "enthalpy_above_the_lowest_of_these_ev": 2.959}
{"isomer": "CC(C)[C@@H](CCF)N=O", "enthalpy_above_the_lowest_of_these_ev": 2.947}
{"isomer": "CC(C)(C)[C@@H](CF)N=O", "enthalpy_above_the_lowest_of_these_ev": 2.942}
{"isomer": "CN(C)[C@@H](F)C[C@H]1CO1", "enthalpy_above_the_lowest_of_these_ev": 2.240}
{"isomer": "CC(=O)[C@@H](F)CN(C)C", "enthalpy_above_the_lowest_of_these_ev": 1.328}
{"isomer": "CCC[C@@H](F)NC(C)=O", "enthalpy_above_the_lowest_of_these_ev": 0.000}

C14H13NO (±0.03 eV)

{"isomer": "CC(=O)C1=CCC[C@@H]1c1ccc(C#N)cc1", "enthalpy_above_the_lowest_of_these_ev": 0.661}
{"isomer": "Nc1ccc(CC(=O)c2ccccc2)cc1", "enthalpy_above_the_lowest_of_these_ev": 0.024}
{"isomer": "Nc1cccc(C(=O)Cc2ccccc2)c1", "enthalpy_above_the_lowest_of_these_ev": 0.000}

C6H5FN2O (±0.02 eV)

{"isomer": "COc1c(F)ccn1C#N", "enthalpy_above_the_lowest_of_these_ev": 2.086}
{"isomer": "O=C(CF)c1ccnnc1", "enthalpy_above_the_lowest_of_these_ev": 1.643}
{"isomer": "O/N=C/c1ccc(F)nc1", "enthalpy_above_the_lowest_of_these_ev": 1.536}
{"isomer": "CC(=O)c1cnnc(F)c1", "enthalpy_above_the_lowest_of_these_ev": 1.171}
{"isomer": "CC(=O)c1cncc(F)n1", "enthalpy_above_the_lowest_of_these_ev": 0.275}
{"isomer": "CC(=O)c1cc(F)ncn1", "enthalpy_above_the_lowest_of_these_ev": 0.000}

C15H21N3O (±0.013 eV)

{"isomer": "C(=N/[C@@H]1C[C@H]2CCO[C@@H]2CCCN1)/c1cccnc1", "enthalpy_above_the_lowest_of_these_ev": 0.255}
{"isomer": "C(=N/[C@@H]1C[C@@H]2CCO[C@@H]2CCCN1)/c1cccnc1", "enthalpy_above_the_lowest_of_these_ev": 0.235}
{"isomer": "C(=N/[C@@H]1C[C@H]2CCO[C@H]2CCCN1)/c1cccnc1", "enthalpy_above_the_lowest_of_these_ev": 0.233}
{"isomer": "C(=N\\[C@@H]1C[C@@H]2CCO[C@@H]2CCCN1)/c1cccnc1", "enthalpy_above_the_lowest_of_these_ev": 0.000}

C11H22O2 (±0.02 eV)

{"isomer": "CC(=O)OCCCCCC(C)(C)C", "enthalpy_above_the_lowest_of_these_ev": 0.212}
{"isomer": "CC(C)(C)COC(=O)CC(C)(C)C", "enthalpy_above_the_lowest_of_these_ev": 0.000}